# Bond lengths and angles (computed, gas phase, atoms numbered as in the SMILES, hydrogens last)

## FC/C=C\C=C/Oc1ccccc1

| bond | length (Å) |
| --- | --- |
| F1-C2 | 1.394 |
| C2-C3 | 1.488 |
| C3=C4 | 1.342 |
| C4-C5 | 1.451 |
| C5=C6 | 1.339 |
| C6-O7 | 1.364 |
| O7-C8 | 1.375 |
| C8:C9 | 1.389 |
| C9:C10 | 1.393 |
| C10:C11 | 1.389 |
| C11:C12 | 1.393 |
| C12:C13 | 1.387 |
| C13:C8 | 1.390 |
| C2-H14 | 1.087 |
| C2-H15 | 1.091 |
| C3-H16 | 1.083 |
| C4-H17 | 1.082 |
| C5-H18 | 1.080 |
| C6-H19 | 1.082 |
| C9-H20 | 1.080 |
| C10-H21 | 1.081 |
| C11-H22 | 1.080 |
| C12-H23 | 1.081 |
| C13-H24 | 1.080 |

| angle | value (degrees) |
| --- | --- |
| F1-C2-C3 | 109.5 |
| C2-C3-C4 | 125.9 |
| C3-C4-C5 | 126.3 |
| C4-C5-C6 | 123.4 |
| C5-C6-O7 | 121.3 |
| C6-O7-C8 | 117.4 |
| O7-C8-C9 | 122.7 |
| O7-C8-C13 | 116.3 |
| C9-C8-C13 | 121.0 |
| C8-C9-C10 | 119.0 |
| C9-C10-C11 | 120.6 |
| C10-C11-C12 | 119.6 |
| C11-C12-C13 | 120.4 |
| C12-C13-C8 | 119.4 |

## FC/C=C\C=C\Oc1ccccc1

| bond | length (Å) |
| --- | --- |
| F1-C2 | 1.394 |
| C2-C3 | 1.488 |
| C3=C4 | 1.342 |
| C4-C5 | 1.449 |
| C5=C6 | 1.337 |
| C6-O7 | 1.362 |
| O7-C8 | 1.375 |
| C8:C9 | 1.389 |
| C9:C10 | 1.393 |
| C10:C11 | 1.388 |
| C11:C12 | 1.393 |
| C12:C13 | 1.387 |
| C13:C8 | 1.390 |
| C2-H14 | 1.091 |
| C2-H15 | 1.087 |
| C3-H16 | 1.082 |
| C4-H17 | 1.084 |
| C5-H18 | 1.081 |
| C6-H19 | 1.084 |
| C9-H20 | 1.080 |
| C10-H21 | 1.081 |
| C11-H22 | 1.080 |
| C12-H23 | 1.081 |
| C13-H24 | 1.080 |

| angle | value (degrees) |
| --- | --- |
| F1-C2-C3 | 109.4 |
| C2-C3-C4 | 125.8 |
| C3-C4-C5 | 126.8 |
| C4-C5-C6 | 121.0 |
| C5-C6-O7 | 121.0 |
| C6-O7-C8 | 117.4 |
| O7-C8-C9 | 122.6 |
| O7-C8-C13 | 116.4 |
| C9-C8-C13 | 121.0 |
| C8-C9-C10 | 119.0 |
| C9-C10-C11 | 120.7 |
| C10-C11-C12 | 119.6 |
| C11-C12-C13 | 120.4 |
| C12-C13-C8 | 119.4 |